Geometry and vibrations, calculated (isolated molecules, Å, at the energy minimum):

CS(=O)(=O)c1[nH]nnc1B(O)OC(N)=O, C4H7BN4O5S

Vibrational wavenumbers, cm⁻¹: 27, 54, 77, 79, 96, 134, 145, 193, 204, 219, 246, 258, 291, 326, 342, 394, 447, 500, 508, 569, 586, 610, 628, 660, 731, 756, 763, 791, 792, 843, 915, 984, 991, 1020, 1073, 1098, 1119, 1133, 1185, 1211, 1248, 1308, 1357, 1362, 1385, 1395, 1436, 1457, 1472, 1489, 1576, 1623, 1788, 3059, 3166, 3184, 3592, 3624, 3635, 3776
Zero-point energy: 4.087 eV
Entropy at 298.15 K (vibrations below 60 cm^-1 counted as 60): 510.6 J/(mol K)
Rotational constants (GHz): 1.025, 0.327, 0.263

22
C4H7BN4O5S
C -2.4883 -1.6111 0.6864
O -1.0102 1.1209 -0.3090
O -0.1958 3.5868 -0.7571
N 1.1597 -2.5993 0.6177
N 2.0350 3.9646 -0.6008
N 2.2985 -1.9719 0.9188
B 0.3073 0.9116 -0.1601
N 2.1177 -0.7060 0.6745
H -1.1607 2.0553 -0.5395
O 1.2678 1.9099 -0.2873
H 1.0624 -3.5990 0.7067
O -1.5516 -1.9403 -1.7116
H 1.9301 4.9401 -0.7970
S -1.3161 -2.3764 -0.3748
C 0.8456 -0.4990 0.2024
O -1.2453 -3.7761 -0.0635
H -3.4556 -2.0027 0.3775
C 0.9379 3.1927 -0.5658
H -2.4342 -0.5372 0.5319
H -2.2706 -1.8910 1.7130
C 0.2301 -1.7360 0.1680
H 2.9363 3.5640 -0.4305

N#CCCO/C=C/Br, C5H6BrNO

Vibrational wavenumbers, cm⁻¹: 68, 72, 90, 184, 186, 235, 306, 328, 369, 509, 561, 754, 815, 838, 951, 951, 1018, 1093, 1100, 1208, 1240, 1264, 1315, 1321, 1351, 1435, 1486, 1530, 1665, 2304, 3028, 3076, 3079, 3132, 3223, 3249
Zero-point energy: 2.810 eV
Entropy at 298.15 K (vibrations below 60 cm^-1 counted as 60): 403.6 J/(mol K)
Rotational constants (GHz): 5.608, 0.361, 0.341

14
C5H6BrNO
Br 2.1466 3.6811 -0.0408
N -2.5146 -2.3770 -1.7043
C -1.7851 -2.0749 -0.8604
H 0.3069 -0.3378 -1.0674
C -0.8568 -1.6597 0.1885
H -1.3876 -1.6134 1.1379
O 0.6056 0.0082 0.9465
H -1.0373 0.4559 -0.2221
C 1.1561 2.0849 -0.1202
H 0.5428 1.9862 -0.9989
C -0.2556 -0.3020 -0.1315
C 1.2545 1.1947 0.8671
H -0.0663 -2.4022 0.2814
H 1.8907 1.3560 1.7240

N#CCCO/C=C\Br, C5H6BrNO

Vibrational wavenumbers, cm⁻¹: 15, 61, 69, 115, 124, 265, 369, 386, 433, 503, 622, 705, 741, 800, 883, 951, 1043, 1096, 1100, 1161, 1238, 1264, 1318, 1321, 1358, 1436, 1485, 1530, 1699, 2303, 3032, 3081, 3082, 3134, 3168, 3257
Zero-point energy: 2.799 eV
Entropy at 298.15 K (vibrations below 60 cm^-1 counted as 60): 410.5 J/(mol K)
Rotational constants (GHz): 5.601, 0.400, 0.376

14
C5H6BrNO
H -1.4042 0.4888 3.5670
Br -3.0532 -0.7706 2.1112
C -1.4766 0.1379 2.5528
C -0.5028 0.3475 1.6718
H -0.5327 0.1566 -2.1828
H 0.8555 1.2049 -0.3979
C 1.4749 -0.2193 -2.6305
O -0.5759 -0.0681 0.3869
H 1.4430 -0.4018 0.0804
C 0.3135 -0.3813 -1.7595
H 0.3943 0.8780 1.9684
C 0.6077 0.1419 -0.3651
N 2.4094 -0.0791 -3.2957
H 0.0472 -1.4354 -1.7070

CCc1ccc(-c2ccncc2)[nH]1, C11H12N2

Vibrational wavenumbers, cm⁻¹: 26, 36, 95, 104, 188, 216, 261, 293, 307, 382, 402, 471, 498, 532, 631, 644, 666, 678, 697, 746, 781, 806, 828, 861, 869, 945, 975, 975, 1002, 1007, 1028, 1064, 1084, 1090, 1102, 1114, 1114, 1228, 1244, 1248, 1276, 1297, 1331, 1351, 1371, 1415, 1431, 1455, 1471, 1498, 1507, 1511, 1519, 1557, 1597, 1630, 1655, 3021, 3047, 3052, 3124, 3129, 3166, 3172, 3187, 3204, 3248, 3263, 3674
Zero-point energy: 5.666 eV
Entropy at 298.15 K (vibrations below 60 cm^-1 counted as 60): 441.0 J/(mol K)
Rotational constants (GHz): 2.887, 0.369, 0.330

25
C11H12N2
H -1.0710 -2.3518 1.7919
H 1.4882 1.6553 -1.5494
H -0.1828 -2.8917 -1.8518
H -1.1178 0.3011 2.2982
C -0.7228 -0.1776 1.4190
C -0.3490 -4.2421 -0.1881
H 0.0649 -4.3835 0.8090
H 1.7787 4.0646 -1.8671
C 0.2211 -2.9917 -0.8408
C -0.2497 4.1926 0.6518
C -0.1273 0.4645 0.3533
C 1.1296 3.7036 -1.0793
C -0.6924 -1.5703 1.1567
C 0.9520 2.3377 -0.9037
H -0.7203 4.9527 1.2622
N 0.5489 4.6384 -0.3250
H 1.3036 -3.0983 -0.9500
C -0.0805 -1.7535 -0.0635
C 0.1113 1.8773 0.1124
H 0.6729 -0.3441 -1.4315
H -1.4319 -4.1720 -0.0972
C -0.5004 2.8540 0.9041
H -0.1134 -5.1244 -0.7796
H -1.1745 2.5740 1.7005
N 0.2626 -0.5145 -0.5322

COC(=O)[C@H]1CCC[C@H](OC)[C@H](NO)[C@H]1Br, C10H18BrNO4

Vibrational wavenumbers, cm⁻¹: 38, 48, 61, 73, 100, 102, 130, 142, 154, 164, 180, 197, 219, 249, 261, 282, 290, 326, 331, 363, 404, 424, 449, 499, 532, 565, 632, 687, 714, 799, 827, 830, 885, 902, 925, 944, 982, 992, 1034, 1044, 1071, 1088, 1103, 1124, 1156, 1169, 1176, 1185, 1189, 1196, 1213, 1222, 1227, 1241, 1264, 1286, 1299, 1329, 1331, 1347, 1358, 1374, 1393, 1400, 1412, 1418, 1419, 1478, 1482, 1487, 1496, 1497, 1499, 1506, 1508, 1508, 1524, 1801, 3007, 3014, 3023, 3035, 3039, 3040, 3048, 3064, 3079, 3086, 3089, 3108, 3126, 3139, 3147, 3179, 3459, 3836
Zero-point energy: 7.816 eV
Entropy at 298.15 K (vibrations below 60 cm^-1 counted as 60): 567.9 J/(mol K)
Rotational constants (GHz): 0.519, 0.333, 0.271

34
C10H18BrNO4
H 1.1843 0.7512 -0.2052
N -1.5298 -2.2117 -0.3131
C 0.0682 -1.3369 1.3508
C 0.6437 2.5913 -3.6196
C -1.0714 -0.9995 0.3746
H 0.7811 -0.8029 3.2815
H -1.8931 -0.5902 0.9707
H -0.3471 3.0112 -3.7734
H 0.4583 1.6336 3.1467
O 0.0184 3.4003 -1.2104
H -0.1670 -2.3308 1.7469
H -0.2332 -0.5023 -1.5516
C -0.6997 0.0045 -0.7113
Br -2.3940 0.6845 -1.4724
O -2.2845 -2.9707 0.6499
C 1.6442 -2.5946 0.0902
H 1.3490 3.3963 -3.4318
C 0.1136 -0.3759 2.5317
H 1.5480 -3.4339 0.7855
C 0.5650 1.0503 2.2307
H 0.9871 -2.7695 -0.7615
H 0.0949 2.8118 1.0947
H -0.8868 -0.3583 2.9710
H -1.9102 -3.8503 0.5689
C -0.1794 1.7583 1.1002
O 1.3486 -1.3729 0.7423
O 0.6213 1.6790 -2.5167
H 1.6300 1.0433 1.9899
H 2.6754 -2.5285 -0.2458
H 0.9492 2.0040 -4.4777
H -1.2611 1.7277 1.2553
C 0.1762 1.1724 -0.2632
H -2.2412 -1.9177 -0.9774
C 0.2419 2.2274 -1.3503

COC(=O)[C@H]1CCC[C@H](OC)[C@@H](NO)[C@@H]1Br, C10H18BrNO4

Vibrational wavenumbers, cm⁻¹: 30, 43, 47, 64, 90, 123, 146, 150, 164, 169, 188, 198, 228, 235, 248, 287, 301, 338, 355, 391, 403, 420, 448, 490, 531, 562, 662, 700, 745, 768, 822, 861, 864, 899, 906, 960, 995, 1007, 1028, 1046, 1065, 1094, 1098, 1133, 1146, 1153, 1172, 1185, 1187, 1190, 1197, 1216, 1220, 1242, 1260, 1267, 1297, 1326, 1337, 1352, 1361, 1376, 1388, 1397, 1404, 1419, 1424, 1480, 1482, 1492, 1497, 1504, 1505, 1508, 1509, 1517, 1528, 1788, 3007, 3025, 3029, 3037, 3040, 3042, 3066, 3073, 3075, 3083, 3087, 3091, 3124, 3139, 3150, 3182, 3499, 3795
Zero-point energy: 7.822 eV
Entropy at 298.15 K (vibrations below 60 cm^-1 counted as 60): 565.4 J/(mol K)
Rotational constants (GHz): 0.580, 0.310, 0.222

34
C10H18BrNO4
H 3.9717 -2.1301 -2.3850
C -0.7784 1.0824 0.9058
H 0.7633 -1.2844 -1.4685
C 1.1570 0.6905 -0.7654
H 1.7371 1.1882 0.0183
O 2.7844 -0.9948 -1.2089
H 2.5972 1.0086 -2.0968
C 1.3321 -1.5235 0.5992
N 1.6272 1.2927 -2.0063
C 2.9188 -2.0623 -2.1267
O 1.0030 0.5918 -3.1009
H -0.7265 0.0983 2.8004
H -0.5471 2.0921 1.2415
Br -1.0036 2.5278 -1.4741
H 2.6026 -3.0108 -1.6840
C 0.0256 -1.3363 1.3620
H -4.4716 0.5994 2.4233
H 0.8555 0.4702 2.1690
O -2.8264 1.7418 1.8708
H 1.5074 -2.5874 0.4261
C 1.4487 -0.8272 -0.7481
H 0.4240 1.2691 -3.4633
H -0.9136 0.1284 -1.0163
C -4.2415 1.5891 2.0374
H -4.7466 1.7277 1.0857
H 0.0327 -2.0223 2.2094
O -2.9039 0.0649 0.3811
H -4.5346 2.3558 2.7446
H -0.8368 -1.6118 0.7503
H 2.3325 -1.8719 -3.0282
C -0.3424 0.9250 -0.5473
C -0.1283 0.0893 1.8880
C -2.2785 0.8996 0.9863
H 2.1590 -1.1700 1.2207